Distorted molecules: computed positions (Å) and forces (kJ/mol/Å, ±0.9); atoms in the order of the SMILES, hydrogens last

**CCCC(=O)OO[N+](=O)[O-]**

Energy above the relaxed shape: 508.2 kJ/mol

17
positions, forces
C 0.176 2.010 0.545 -165.3 -125.1 -424.7
C -1.080 1.278 0.930 196.6 -344.5 420.7
C -0.759 -0.375 1.172 395.8 242.6 93.3
C -0.300 -1.082 -0.259 -1340.0 1013.4 123.5
O -1.086 -0.803 -1.152 196.6 -158.7 -46.8
O 0.626 -1.673 0.064 890.1 -595.2 124.9
O 0.835 -2.540 -1.126 78.4 -298.4 -127.2
N 1.474 -1.907 -2.174 252.6 996.4 591.1
O 1.771 -2.508 -3.053 67.9 -458.4 -540.7
O 1.941 -0.610 -1.915 -242.3 -461.6 -53.8
H 0.249 1.382 -0.505 115.9 249.6 174.0
H -0.083 3.087 0.462 44.2 -68.8 -54.7
H 1.049 1.909 1.154 16.0 -51.3 44.6
H -1.283 1.607 1.941 -74.3 -13.1 42.3
H -1.957 1.257 0.393 -135.7 75.3 -178.5
H -1.519 -0.995 1.644 -10.2 20.4 -22.2
H 0.272 -0.357 1.908 -286.0 -22.4 -165.9

**NC[C@H](CCO)[C@H]1CO1**

Energy above the relaxed shape: 14.8 kJ/mol

22
positions, forces
N 0.717 0.662 1.895 0.2 -0.7 -0.2
C -0.421 0.528 0.970 -1.4 -0.9 0.0
C -0.057 -0.424 -0.169 -0.4 -1.3 -1.9
C 0.640 0.290 -1.335 2.1 -0.4 1.9
C 1.809 1.180 -0.934 1.1 -0.1 1.2
O 2.761 0.508 -0.134 -0.7 1.2 -2.6
C -1.246 -1.173 -0.720 0.5 2.4 1.2
C -2.367 -1.671 0.072 184.8 278.2 126.3
O -2.506 -0.493 -0.731 1.3 6.9 -4.8
H 0.567 1.440 2.524 0.1 0.6 0.4
H 0.776 -0.164 2.477 0.4 -0.2 0.2
H -1.327 0.194 1.480 1.3 0.4 -0.6
H -0.645 1.512 0.561 -0.5 0.8 0.2
H 0.635 -1.174 0.229 -0.1 0.8 -0.1
H 0.996 -0.467 -2.038 0.1 0.4 0.6
H -0.098 0.902 -1.861 -1.4 0.6 -1.0
H 2.325 1.520 -1.831 -0.5 -0.4 0.3
H 1.442 2.071 -0.415 0.3 -0.9 -1.1
H 2.362 0.494 0.749 -0.5 -0.2 1.7
H -1.043 -1.702 -1.647 0.1 0.6 0.8
H -2.880 -2.460 -0.253 -191.2 -293.3 -124.3
H -2.397 -1.503 1.141 4.5 5.4 1.5